Vibrations, calculated (gas phase, harmonic)

CS[C@]1(O)CN[C@]2(/N=C(\C=O)c3ccc(CN)cc3N)CC[C@H]21, C16H22N4O2S:

Harmonic vibrations (cm^-1): 26, 31, 46, 52, 60, 73, 94, 101, 127, 143, 166, 176, 181, 201, 217, 231, 254, 263, 273, 290, 316, 321, 348, 382, 396, 410, 428, 462, 470, 488, 500, 507, 520, 555, 570, 594, 600, 633, 649, 666, 707, 738, 741, 758, 763, 791, 802, 828, 851, 856, 862, 884, 890, 902, 920, 954, 961, 971, 972, 980, 985, 1008, 1016, 1019, 1048, 1054, 1080, 1099, 1117, 1128, 1144, 1168, 1179, 1183, 1205, 1207, 1221, 1235, 1246, 1255, 1272, 1306, 1306, 1324, 1331, 1344, 1346, 1355, 1380, 1398, 1406, 1422, 1428, 1470, 1471, 1480, 1487, 1494, 1496, 1508, 1546, 1591, 1626, 1648, 1658, 1672, 1743, 2978, 2995, 3035, 3048, 3053, 3066, 3080, 3094, 3125, 3138, 3152, 3158, 3162, 3180, 3182, 3196, 3506, 3521, 3522, 3596, 3675, 3686
Zero-point energy: 10.117 eV
Entropy at 298.15 K (vibrations below 60 cm^-1 counted as 60): 656.8 J/(mol K)
Rotational constants (GHz): 0.441, 0.134, 0.116

CS[C@]1(O)NC[C@H]2C[C@H](P(C)C)C[C@@H]21, C10H20NOPS:

Harmonic vibrations (cm^-1): 35, 56, 71, 92, 114, 127, 150, 192, 198, 208, 214, 225, 239, 257, 271, 295, 315, 346, 388, 418, 503, 537, 565, 598, 632, 658, 684, 712, 728, 738, 772, 824, 872, 882, 901, 920, 946, 959, 963, 969, 981, 982, 1006, 1041, 1051, 1066, 1109, 1119, 1147, 1153, 1186, 1202, 1234, 1256, 1283, 1291, 1299, 1314, 1317, 1326, 1329, 1352, 1359, 1373, 1412, 1415, 1453, 1466, 1468, 1469, 1477, 1481, 1492, 1498, 1504, 1521, 3006, 3017, 3020, 3022, 3024, 3027, 3035, 3041, 3057, 3086, 3105, 3109, 3109, 3109, 3124, 3126, 3146, 3163, 3551, 3814
Zero-point energy: 7.978 eV
Entropy at 298.15 K (vibrations below 60 cm^-1 counted as 60): 537.8 J/(mol K)
Rotational constants (GHz): 0.942, 0.329, 0.276

CS[C@]1(O)NC[C@H]2C[C@@H](P(C)C)C[C@H]21, C10H20NOPS:

Harmonic vibrations (cm^-1): 41, 52, 60, 87, 126, 145, 162, 184, 188, 195, 212, 242, 251, 273, 310, 328, 365, 372, 412, 425, 459, 485, 563, 628, 674, 689, 728, 734, 745, 780, 823, 835, 843, 872, 892, 911, 924, 936, 959, 964, 972, 977, 1008, 1035, 1046, 1079, 1089, 1110, 1158, 1188, 1189, 1205, 1229, 1251, 1267, 1291, 1300, 1313, 1328, 1330, 1340, 1344, 1349, 1353, 1369, 1387, 1452, 1467, 1469, 1476, 1480, 1482, 1487, 1496, 1502, 1519, 2987, 2999, 3020, 3022, 3028, 3042, 3052, 3063, 3083, 3088, 3100, 3108, 3109, 3110, 3125, 3126, 3128, 3148, 3561, 3817
Zero-point energy: 7.992 eV
Entropy at 298.15 K (vibrations below 60 cm^-1 counted as 60): 533.2 J/(mol K)
Rotational constants (GHz): 1.396, 0.264, 0.245

CS[C@]1(O)NC[C@H]2C[C@@H](P(C)C)C[C@@H]21, C10H20NOPS:

Harmonic vibrations (cm^-1): 37, 57, 70, 99, 113, 127, 142, 191, 197, 210, 217, 220, 231, 268, 274, 305, 312, 345, 381, 419, 496, 535, 570, 591, 629, 658, 685, 719, 728, 737, 767, 824, 872, 882, 902, 921, 945, 962, 963, 968, 981, 984, 1013, 1028, 1044, 1082, 1105, 1122, 1147, 1156, 1185, 1201, 1227, 1266, 1278, 1293, 1299, 1312, 1315, 1328, 1331, 1353, 1358, 1372, 1411, 1416, 1452, 1466, 1468, 1469, 1477, 1481, 1491, 1498, 1503, 1521, 3004, 3013, 3020, 3022, 3022, 3025, 3037, 3045, 3057, 3095, 3101, 3108, 3109, 3110, 3125, 3126, 3147, 3164, 3552, 3814
Zero-point energy: 7.978 eV
Entropy at 298.15 K (vibrations below 60 cm^-1 counted as 60): 538.0 J/(mol K)
Rotational constants (GHz): 0.988, 0.311, 0.268

CS[C@]1(O[C@@H](C)N)SCC[C@H](NO)N1C(F)F, C8H17F2N3O2S2:

Harmonic vibrations (cm^-1): 51, 59, 67, 73, 84, 115, 121, 130, 144, 158, 169, 215, 225, 239, 254, 262, 266, 281, 324, 336, 339, 354, 365, 435, 448, 454, 484, 506, 554, 570, 619, 657, 696, 732, 735, 807, 832, 837, 881, 910, 930, 948, 973, 979, 996, 1021, 1026, 1029, 1054, 1079, 1091, 1117, 1123, 1159, 1178, 1202, 1221, 1260, 1287, 1297, 1318, 1333, 1338, 1369, 1381, 1397, 1401, 1416, 1428, 1444, 1450, 1470, 1486, 1492, 1494, 1498, 1500, 1504, 1672, 3038, 3047, 3052, 3068, 3070, 3089, 3122, 3130, 3130, 3145, 3150, 3158, 3232, 3469, 3513, 3604, 3842
Zero-point energy: 7.440 eV
Entropy at 298.15 K (vibrations below 60 cm^-1 counted as 60): 590.8 J/(mol K)
Rotational constants (GHz): 0.530, 0.319, 0.299

CS[C@]1(OC(F)(F)F)C[C@@H]1CC(=O)c1cccc2c1CCCC2, C17H19F3O2S:

Harmonic vibrations (cm^-1): 15, 25, 35, 42, 60, 72, 77, 91, 121, 143, 154, 159, 175, 196, 226, 234, 272, 290, 311, 316, 353, 367, 408, 412, 430, 443, 461, 472, 501, 520, 526, 546, 600, 604, 628, 630, 659, 698, 712, 735, 738, 787, 804, 832, 842, 849, 858, 898, 910, 916, 937, 949, 968, 977, 990, 995, 1002, 1011, 1024, 1075, 1080, 1102, 1108, 1109, 1115, 1161, 1162, 1188, 1192, 1200, 1202, 1211, 1241, 1246, 1262, 1271, 1273, 1284, 1296, 1309, 1322, 1343, 1357, 1372, 1378, 1384, 1398, 1437, 1462, 1462, 1478, 1480, 1485, 1491, 1494, 1498, 1502, 1506, 1626, 1638, 1735, 3017, 3021, 3031, 3032, 3049, 3051, 3070, 3086, 3088, 3090, 3095, 3144, 3153, 3153, 3168, 3192, 3194, 3209, 3253
Zero-point energy: 9.053 eV
Entropy at 298.15 K (vibrations below 60 cm^-1 counted as 60): 645.4 J/(mol K)
Rotational constants (GHz): 0.529, 0.111, 0.104